# Conformers, computed (isolated molecules, atoms numbered as in the SMILES, hydrogens last, from a machine-learned potential, ±0.4 kJ/mol)

## CC(=O)N[C@H]1CC[C@H]2S[C@@H](N[C@@H]3CN3)OC[C@@H]2O1

conformer	shape	energy above the lowest (kJ/mol)
1	C1-C2-N4-C5 176°; C2-N4-C5-C6 149°; S9-C10-N11-C12 -168°; C10-N11-C12-C13 159°; N4 on C5 axial; S9 on C8 equatorial; C16 on C17 equatorial; C7 on C8 equatorial; N11 on C10 equatorial; O18 on C17 equatorial	0.00
2	C1-C2-N4-C5 168°; C2-N4-C5-C6 77°; S9-C10-N11-C12 -168°; C10-N11-C12-C13 159°; N4 on C5 axial; S9 on C8 equatorial; C16 on C17 equatorial; C7 on C8 equatorial; N11 on C10 equatorial; O18 on C17 equatorial	2.64
3	C1-C2-N4-C5 178°; C2-N4-C5-C6 24°; S9-C10-N11-C12 -170°; C10-N11-C12-C13 158°; N4 on C5 axial; S9 on C8 equatorial; C16 on C17 equatorial; C7 on C8 equatorial; N11 on C10 equatorial; O18 on C17 equatorial	6.89
4	C1-C2-N4-C5 170°; C2-N4-C5-C6 76°; S9-C10-N11-C12 63°; C10-N11-C12-C13 -107°; N4 on C5 axial; S9 on C8 equatorial; C16 on C17 equatorial; C7 on C8 equatorial; N11 on C10 equatorial; O18 on C17 equatorial	9.14
5	C1-C2-N4-C5 171°; C2-N4-C5-C6 75°; S9-C10-N11-C12 -170°; C10-N11-C12-C13 140°; N4 on C5 axial; S9 on C8 equatorial; C16 on C17 equatorial; C7 on C8 equatorial; N11 on C10 equatorial; O18 on C17 equatorial	10.99

## N#Cc1ccc(C/C(CCO)=N/O)cc1

conformer	shape	energy above the lowest (kJ/mol)
1	C5-C6-C7-C8 66°; C6-C7-C8-C9 65°; C7-C8-C9-C10 95°; C8-C9-C10-O11 -64°; C9-C10-O11-H24 175°	0.00
2	C5-C6-C7-C8 -62°; C6-C7-C8-C9 -68°; C7-C8-C9-C10 -89°; C8-C9-C10-O11 -54°; C9-C10-O11-H24 -25°; hydrogen bond O11-H···O13 2.11 Å	2.05
3	C5-C6-C7-C8 106°; C6-C7-C8-C9 -62°; C7-C8-C9-C10 98°; C8-C9-C10-O11 75°; C9-C10-O11-H24 -23°; hydrogen bond O11-H···O13 1.93 Å	2.95
4	C5-C6-C7-C8 113°; C6-C7-C8-C9 -68°; C7-C8-C9-C10 -97°; C8-C9-C10-O11 176°; C9-C10-O11-H24 68°	5.49